Electron affinities of radicals (calculated, gas phase, 298.15 K, ±0.02 eV):

| radical | anion | electron affinity (eV) |
| --- | --- | --- |
| [C]#CCC(F)C(C)(C)C | [C-]#CCC(F)C(C)(C)C | 3.163 |
| [C]#CCC(F)CC(=C)C | [C-]#CCC(F)CC(=C)C | 3.194 |
| [C]#CCC(F)CC(C)C | [C-]#CCC(F)CC(C)C | 3.158 |
| [C]#CCC(F)Cc1ccc(C)cc1 | [C-]#CCC(F)Cc1ccc(C)cc1 | 3.267 |
| [C]#CCC(F)Cc1cccs1 | [C-]#CCC(F)Cc1cccs1 | 3.329 |
| [C]#CCCC(F)Br | [C-]#CCCC(F)Br | 3.276 |
| [C]#CCCC(F)CCl | [C-]#CCCC(F)CCl | 3.294 |
| [C]#CCCC(F)c1ccc(C#N)cc1 | [C-]#CCCC(F)c1ccc(C#N)cc1 | 3.519 |